Isomers, calculated (gas phase, 298.15 K)

C10H8F3N (±0.6 kcal/mol)

isomer                       relative enthalpy (kcal/mol)
Cc1cc2cccc(C(F)(F)F)c2[nH]1  0.0
Cc1c[nH]c2cc(C(F)(F)F)ccc12  1.4
Cc1ccc2c(C(F)(F)F)c[nH]c2c1  1.5

C6H10N2 (±0.18 kcal/mol)

isomer        relative enthalpy (kcal/mol)
C#CC/C=N/CCN  0.0
C#CC/C=N\CCN  2.9

C5H9NOS (±0.18 kcal/mol)

isomer            relative enthalpy (kcal/mol)
CS/C(C)=C/C(N)=O  0.0
CS/C(C)=C\C(N)=O  0.9